Enthalpies of isomers (computed, gas phase, 298.15 K)

C10H15NO (±0.9 kJ/mol):

{"isomer": "NC[C@@H]1CC[C@H](c2ccco2)C1", "delta_h_relative_to_the_lowest_isomer_listed_kj_per_mol": 0.1}
{"isomer": "NC[C@@H]1CC[C@@H](c2ccco2)C1", "delta_h_relative_to_the_lowest_isomer_listed_kj_per_mol": 0.0}

C5H7NO5 (±2 kJ/mol):

{"isomer": "C=CCOC(=O)OC[N+](=O)[O-]", "delta_h_relative_to_the_lowest_isomer_listed_kj_per_mol": 373.7}
{"isomer": "N[C@@H](C=O)C(=O)OCC(=O)O", "delta_h_relative_to_the_lowest_isomer_listed_kj_per_mol": 38.1}
{"isomer": "NC(=O)COC(=O)OCC=O", "delta_h_relative_to_the_lowest_isomer_listed_kj_per_mol": 29.4}
{"isomer": "O=CCOC(=O)NCC(=O)O", "delta_h_relative_to_the_lowest_isomer_listed_kj_per_mol": 2.3}
{"isomer": "O=CCNC(=O)OCC(=O)O", "delta_h_relative_to_the_lowest_isomer_listed_kj_per_mol": 0.0}

C13H10N6O3S (±4 kJ/mol):

{"isomer": "C#Cc1nc(C(=O)N[C@@H]2Cc3nn[nH]c3S2)cc(C)c1[N+](=O)[O-]", "delta_h_relative_to_the_lowest_isomer_listed_kj_per_mol": 430.7}
{"isomer": "CS(=O)(=O)c1nccc(/C=N/c2nc3ccnc(C=O)c3[nH]2)n1", "delta_h_relative_to_the_lowest_isomer_listed_kj_per_mol": 0.0}

C9H18N2OS (±2 kJ/mol):

{"isomer": "CS[C@@H]1COC[C@@H]2CN[C@@H](N)C[C@H]21", "delta_h_relative_to_the_lowest_isomer_listed_kj_per_mol": 111.1}
{"isomer": "CS[C@@H]1CC[C@@H](C(N)=O)[C@H](CN)C1", "delta_h_relative_to_the_lowest_isomer_listed_kj_per_mol": 0.0}

C9H16 (±0.8 kJ/mol):

{"isomer": "C=C(C)/C=C\\C(C)(C)C", "delta_h_relative_to_the_lowest_isomer_listed_kj_per_mol": 32.2}
{"isomer": "C=C(C)/C=C/C(C)(C)C", "delta_h_relative_to_the_lowest_isomer_listed_kj_per_mol": 0.0}

C6H7N3OS2 (±0.9 kJ/mol):

{"isomer": "C(=C/[C@@H]1CSCS1)/c1nnno1", "delta_h_relative_to_the_lowest_isomer_listed_kj_per_mol": 2.1}
{"isomer": "C(=C\\[C@@H]1CSCS1)/c1nnno1", "delta_h_relative_to_the_lowest_isomer_listed_kj_per_mol": 0.0}

C10H10O3 (±1 kJ/mol):

{"isomer": "O=C(/C=C\\CO)Oc1ccccc1", "delta_h_relative_to_the_lowest_isomer_listed_kj_per_mol": 2.5}
{"isomer": "O=C(/C=C/CO)Oc1ccccc1", "delta_h_relative_to_the_lowest_isomer_listed_kj_per_mol": 0.0}

C9H14N4O2S3 (±3 kJ/mol):

{"isomer": "O=S(=O)(c1nnns1)[C@@H]1CC[C@H]2SCNC[C@@H]2C1", "delta_h_relative_to_the_lowest_isomer_listed_kj_per_mol": 165.4}
{"isomer": "O=S(=O)(Nc1ncns1)[C@@H]1C[C@H]2CCCN[C@H]2S1", "delta_h_relative_to_the_lowest_isomer_listed_kj_per_mol": 0.0}